**Computed bonds broken and formed (gas phase, 298.15 K, bond dissociation enthalpies in kcal/mol, machine-learned potential, ±0.5 kcal/mol)**

O=CC=CCBr + ClCl → O=CCl + ClC=CCBr
Broken: C-C in O=CC=CCBr 97.4, Cl-Cl in ClCl 57.8
Formed: C-Cl in O=CCl 82.9, C-Cl in ClC=CCBr 95.4
ΔH = 155.2 - 178.3 = -23.1 kcal/mol

O=CC=CCCc1ccccc1 + O → OC=CCCc1ccccc1 + C=O
Broken: C-C in O=CC=CCCc1ccccc1 98.3, O-H in O 118.6
Formed: C-O in OC=CCCc1ccccc1 110.6, C-H in C=O 88.1
ΔH = 216.9 - 198.7 = 18.2 kcal/mol